# Proton affinities, computed (isolated molecules, 298.15 K, from a machine-learned potential, ±3 kJ/mol)

## CN(CS)c1c[nH]c(C(=O)Nc2cc(C(F)F)ccc2C(F)F)c1

ion formed	atom	proton affinity (kJ/mol)
C[NH+](CS)c1c[nH]c(C(=O)Nc2cc(C(F)F)ccc2C(F)F)c1	N	930
CN(CS)c1c[nH]c(C(=[OH+])Nc2cc(C(F)F)ccc2C(F)F)c1	O	911

## NNCc1snc2c1COCC2NC(=O)c1nonc1NN

ion formed	atom	proton affinity (kJ/mol)
NNCc1s[nH+]c2c1COCC2NC(=O)c1nonc1NN	N	949
NNCc1snc2c1COCC2NC(=[OH+])c1nonc1NN	O	921
NNc1nonc1C(=O)NC1COCc2c1nsc2CN[NH3+]	N	919
NNc1nonc1C(=O)NC1COCc2c1nsc2C[NH2+]N	N	907
NNCc1snc2c1COCC2NC(=O)c1no[nH+]c1NN	N	885
NNCc1snc2c1COCC2NC(=O)c1nonc1[NH2+]N	N	855
NNCc1snc2c1COCC2NC(=O)c1[nH+]onc1NN	N	833

## O=CCC(=O)Nc1cccc(Cl)c1

ion formed	atom	proton affinity (kJ/mol)
O=CCC(=[OH+])Nc1cccc(Cl)c1	O	877